Calculated electron affinities of radicals (gas phase, 298.15 K, from a machine-learned potential, ±0.5 kcal/mol)

{"radical": "C=NOC(=O)[CH]B(O)O", "anion": "C=NOC(=O)[CH-]B(O)O", "electron_affinity_kcal_per_mol": 61.4}
{"radical": "C=NOC(=O)CB([O])O", "anion": "C=NOC(=O)CB([O-])O", "electron_affinity_kcal_per_mol": 84.8}
{"radical": "N#C[N]C(=O)NB(O)O", "anion": "N#C[N-]C(=O)NB(O)O", "electron_affinity_kcal_per_mol": 96.1}
{"radical": "N#CNC(=O)[N]B(O)O", "anion": "N#CNC(=O)[N-]B(O)O", "electron_affinity_kcal_per_mol": 97.0}
{"radical": "N#CNC(=O)NB([O])O", "anion": "N#CNC(=O)NB([O-])O", "electron_affinity_kcal_per_mol": 98.9}
{"radical": "CC(C)(C)C=C[O]", "anion": "CC(C)(C)C=C[O-]", "electron_affinity_kcal_per_mol": 43.2}
{"radical": "NCC=C=C[CH]C(=O)O", "anion": "NCC=C=C[CH-]C(=O)O", "electron_affinity_kcal_per_mol": 43.6}
{"radical": "NCC=C=CCC([O])=O", "anion": "NCC=C=CCC(=O)[O-]", "electron_affinity_kcal_per_mol": 83.2}
{"radical": "O=[N+]([O-])C1CC([S])CO1", "anion": "O=[N+]([O-])C1CC([S-])CO1", "electron_affinity_kcal_per_mol": 64.0}
{"radical": "O=C([N]CCO)OCO", "anion": "O=C([N-]CCO)OCO", "electron_affinity_kcal_per_mol": 77.2}
{"radical": "[O]CCNC(=O)OCO", "anion": "O=C(NCC[O-])OCO", "electron_affinity_kcal_per_mol": 60.5}